Conformers, calculated (isolated molecules, atoms numbered as in the SMILES, hydrogens last, ±0.004 eV)

Oc1ccc2ccoc2c1

| conformer | shape | relative energy (eV) |
| --- | --- | --- |
| 1 | H11-O1-C2-C3 -179° | 0.000 |
| 2 | H11-O1-C2-C3 -1° | 0.000 |

Sc1cc2ccc(Br)cc2o1

| conformer | shape | relative energy (eV) |
| --- | --- | --- |
| 1 | H12-S1-C2-C3 -126° | 0.000 |
| 2 | H12-S1-C2-C3 -3° | 0.046 |

Sc1ccc2cc(-c3ccccc3)oc2c1

| conformer | shape | relative energy (eV) |
| --- | --- | --- |
| 1 | H17-S1-C2-C3 177°; C6-C7-C8-C9 177° | 0.000 |
| 2 | H17-S1-C2-C3 41°; C6-C7-C8-C9 0° | 0.004 |

Sc1ccc2ccoc2c1

| conformer | shape | relative energy (eV) |
| --- | --- | --- |
| 1 | H11-S1-C2-C3 178° | 0.000 |
| 2 | H11-S1-C2-C3 -19° | 0.002 |

c1cc2cc(C3CC3)oc2cc1C1CC1

| conformer | shape | relative energy (eV) |
| --- | --- | --- |
| 1 | C4-C5-C6-C7 -145°; C11-C12-C13-C14 139° | 0.000 |
| 2 | C4-C5-C6-C7 -145°; C11-C12-C13-C14 43° | 0.028 |
| 3 | C4-C5-C6-C7 -34°; C11-C12-C13-C14 36° | 0.065 |
| 4 | C4-C5-C6-C7 34°; C11-C12-C13-C14 145° | 0.065 |
| 5 | C4-C5-C6-C7 -18°; C11-C12-C13-C14 -130° | 0.066 |

c1ccc(Cc2ccc3ccoc3c2)cc1

| conformer | shape | relative energy (eV) |
| --- | --- | --- |
| 1 | C3-C4-C5-C6 122°; C4-C5-C6-C7 -60° | 0.000 |
| 2 | C3-C4-C5-C6 -53°; C4-C5-C6-C7 -60° | 0.000 |
| 3 | C3-C4-C5-C6 -110°; C4-C5-C6-C7 -135° | 0.007 |